Enthalpies of isomers (calculated, isolated molecules, 298.15 K)

C10H17NOS (±0.2 kcal/mol):

isomer: enthalpy above the lowest of these (kcal/mol)
C1CC[C@@]23CNCS[C@@H]2OC[C@H]3C1: 0.0
C1CC[C@@]23CNCS[C@@H]2OC[C@@H]3C1: 2.3
C1CC[C@@]23CNCS[C@H]2OC[C@H]3C1: 3.3
C1CC[C@@]23CNCS[C@H]2OC[C@@H]3C1: 24.7

C8H12N2O4 (±0.2 kcal/mol):

COC(=O)[C@@H]1C(=O)NC(=O)[C@H]1N(C)C: 0.0
COC(=O)[C@@H]1C(=O)NC(=O)[C@@H]1N(C)C: 2.2

C9H10FNO (±0.5 kcal/mol):

NC(=O)C[C@@H](F)c1ccccc1: 0.0
CC(=O)C[C@@H](F)c1ccncc1: 18.7
NC[C@@H](F)C(=O)c1ccccc1: 20.5
N[C@@H](CC=O)c1ccc(F)cc1: 21.8
NCc1cccc(C(=O)CF)c1: 23.5
F[C@@H](C[C@H]1CO1)c1ccncc1: 47.5

C16H15N3O2 (±0.9 kcal/mol):

COC(=O)c1cnnc2cc3c(C)ccc(CN)c3cc12: 0.0
OCCCc1oncc1/N=C/c1ccc2cccnc2c1: 23.3
CO[C@@H]1Cc2nc(/C=C(\C(C)=O)c3ccccc3)nnc21: 61.9
N#Cc1ccc(C[C@@H]2CC[C@@]3(C#N)CC[C@@H]23)cc1[N+](=O)[O-]: 71.6
C#C[C@@H]1C[C@]2(/N=C/c3cccnn3)[C@H]1[C@H](C(C)=O)[C@@H]2C=O: 104.5